Conformers of Cc1ccc(/C=C/OP(=O)(O)O)cc1 (computed, isolated molecules, atoms numbered as in the SMILES, hydrogens last, ±0.4 kJ/mol)

conformer: shape | relative energy (kJ/mol)
1: C4-C5-C6-C7 -3°; C6-C7-O8-P9 156°; C7-O8-P9-O10 41°; O8-P9-O11-H22 152°; O8-P9-O12-H23 -93° | 0.00
2: C4-C5-C6-C7 -162°; C6-C7-O8-P9 35°; C7-O8-P9-O10 -61°; O8-P9-O11-H22 113°; O8-P9-O12-H23 -144° | 2.97
3: C4-C5-C6-C7 -163°; C6-C7-O8-P9 28°; C7-O8-P9-O10 -58°; O8-P9-O11-H22 -147°; O8-P9-O12-H23 107° | 3.09
4: C4-C5-C6-C7 -170°; C6-C7-O8-P9 151°; C7-O8-P9-O10 44°; O8-P9-O11-H22 54°; O8-P9-O12-H23 146° | 4.50
5: C4-C5-C6-C7 -17°; C6-C7-O8-P9 176°; C7-O8-P9-O10 177°; O8-P9-O11-H22 -168°; O8-P9-O12-H23 99° | 5.19